## Computed enthalpies of isomers of C21H20N2O (isolated molecules, 298.15 K, machine-learned potential, ±0.04 eV)

isomer                                      enthalpy above the lowest of these (eV)
CCOC[C@@H](C)c1ccc(C#Cc2ccc3nccnc3c2)cc1    2.672
Cc1ccc(C(=O)Cc2cccc(CNc3ccccn3)c2)cc1       0.609
O=C(c1ccc(Cc2cccc3ccccc23)nc1)[C@@H]1CCCN1  0.763
O=C(Nc1ccc2c(c1)CCCCC2)c1cccc2cnccc12       0.000